Calculated reaction energies (gas phase, 298.15 K, ±0.7 kcal/mol)

{"reaction": "NC(=O)c1ccc(C=O)nn1 + ClCl ⇌ NC(=O)c1cc(Cl)c(C=O)nn1 + Cl", "type": "chlorination of the aromatic ring", "reaction_enthalpy_kcal_per_mol": -23.9}
{"reaction": "NC(=O)c1ccc(CO)nn1 + O[N+](=O)[O-] ⇌ NC(=O)c1cc([N+](=O)[O-])c(CO)nn1 + O", "type": "nitration of the aromatic ring with nitric acid", "reaction_enthalpy_kcal_per_mol": -22.6}
{"reaction": "NC(=O)c1ccc(Cc2ccccc2)nn1 + O ⇌ N + O=C(O)c1ccc(Cc2ccccc2)nn1", "type": "hydrolysis of the C(=O)-N bond", "reaction_enthalpy_kcal_per_mol": 4.1}
{"reaction": "NC(=O)c1ccc(O)nn1 + C ⇌ Cc1ccc(O)nn1 + NC=O", "type": "exchange of groups with methane", "reaction_enthalpy_kcal_per_mol": 10.9}
{"reaction": "NCc1ccc(C(=O)O)nn1 ⇌ NCc1cccnn1 + O=C=O", "type": "loss of carbon dioxide", "reaction_enthalpy_kcal_per_mol": -3.2}
{"reaction": "NCc1ccc(C(N)=O)nn1 + O ⇌ N + NCc1ccc(C(=O)O)nn1", "type": "hydrolysis of the C(=O)-N bond", "reaction_enthalpy_kcal_per_mol": 4.0}
{"reaction": "NCc1ccc(C=O)nn1 + CN ⇌ CN=Cc1ccc(CN)nn1 + O", "type": "imine formation with methylamine", "reaction_enthalpy_kcal_per_mol": -6.8}
{"reaction": "NCc1ccc(CO)nn1 + ClCl ⇌ NCc1ccc(C(O)Cl)nn1 + Cl", "type": "chlorination of a saturated carbon", "reaction_enthalpy_kcal_per_mol": -33.1}
{"reaction": "NCc1ccc(Cc2ccccc2)nn1 + ClCl ⇌ NCc1ccc(C(Cl)c2ccccc2)nn1 + Cl", "type": "chlorination of a saturated carbon", "reaction_enthalpy_kcal_per_mol": -27.7}
{"reaction": "NCc1ccc(Cl)nn1 + ClCl ⇌ NCc1cc(Cl)c(Cl)nn1 + Cl", "type": "chlorination of the aromatic ring", "reaction_enthalpy_kcal_per_mol": -26.8}
{"reaction": "NCc1ccc(F)nn1 + ClCl ⇌ NCc1nnc(F)cc1Cl + Cl", "type": "chlorination of the aromatic ring", "reaction_enthalpy_kcal_per_mol": -27.3}
{"reaction": "NCc1ccc(N)nn1 + ClCl ⇌ NCc1cc(Cl)c(N)nn1 + Cl", "type": "chlorination of the aromatic ring", "reaction_enthalpy_kcal_per_mol": -29.8}